**Enthalpies of isomers (calculated, isolated molecules, 298.15 K)**

C14H20N2O2S (±3 kJ/mol):

| isomer | relative enthalpy (kJ/mol) |
| --- | --- |
| O=C(C1CCCCC1)[C@@H]1CC[C@@H](Sc2cnno2)C1 | 214.4 |
| CC(=O)N1CCC[C@@](CO)(Sc2cccnc2)[C@@H]1C | 39.9 |
| C[C@@H]1C[C@@H](CO)S[C@H](C)[C@@H]1NC(=O)c1cccnc1 | 0.0 |

C3H5NOS (±0.7 kJ/mol):

| isomer | relative enthalpy (kJ/mol) |
| --- | --- |
| O=C[C@@H]1C[N@]1S | 5.0 |
| O=C[C@@H]1C[N@@]1S | 0.0 |

C6H7F2NO2S (±0.9 kJ/mol):

| isomer | relative enthalpy (kJ/mol) |
| --- | --- |
| C=C[C@@H](S/C=C\[N+](=O)[O-])C(F)F | 0.0 |
| C=C[C@@H](S/C=C/[N+](=O)[O-])C(F)F | 3.3 |

C5H8N2O2 (±1.7 kJ/mol):

| isomer | relative enthalpy (kJ/mol) |
| --- | --- |
| C=C(C)[C@@H]1N[C@H]1[N+](=O)[O-] | 345.3 |
| CC(=O)N[C@@H]1N[C@H]1C=O | 28.5 |
| O=[N+]([O-])[C@@H]1N[C@H]1C1CC1 | 381.0 |
| C=C[C@@H](OC=N)C(N)=O | 0.0 |
| C=CC/C(=N\O)C(N)=O | 94.0 |

C6H14BNO3 (±0.9 kJ/mol):

| isomer | relative enthalpy (kJ/mol) |
| --- | --- |
| CC[C@@H]1CCN[C@@H](B(O)O)O1 | 0.0 |
| CC[C@@H]1CCN[C@H](B(O)O)O1 | 1.6 |

C10H7N3O4 (±1.1 kJ/mol):

| isomer | relative enthalpy (kJ/mol) |
| --- | --- |
| N#C/C=N\OC(=O)Cc1ccc([N+](=O)[O-])cc1 | 0.0 |
| N#C/C=N/OC(=O)Cc1ccc([N+](=O)[O-])cc1 | 3.8 |